# Geometry (computed, isolated molecules, Å, at the energy minimum)

42
C16H24OSi
H -1.794 2.379 -1.823
C 1.160 -3.651 -0.871
H 2.057 -3.568 -0.255
H -0.945 -2.248 -3.006
C 1.210 -0.609 -1.293
C -1.853 1.618 3.416
H 1.827 -0.380 -0.417
H 2.902 -1.758 -2.096
H -1.180 0.523 -0.259
H -1.317 4.594 -0.938
H -0.926 -2.883 1.294
C 0.857 1.477 2.846
C 2.073 -0.695 -3.676
H -1.996 -1.386 -1.879
C 0.424 1.509 4.162
H 2.780 -1.092 -4.389
O 0.459 1.463 0.550
H 1.337 0.003 -4.050
C -0.072 1.514 1.805
H -2.161 1.663 1.294
C -0.820 3.722 -0.540
H 1.471 -3.874 -1.892
C -1.432 1.596 2.087
C -0.488 -1.934 0.977
C -1.304 -2.225 -1.975
H 0.584 -4.500 -0.501
C 2.130 -1.054 -2.390
H -0.234 0.455 -2.514
H -1.871 -3.140 -1.798
C 0.435 0.653 -1.673
H -1.247 -1.163 1.110
H -2.911 1.678 3.629
C -0.937 1.575 4.457
Si 0.129 -2.093 -0.782
H 1.150 1.476 4.962
H -0.108 3.867 0.261
H 1.907 1.417 2.600
C -1.077 2.509 -1.019
H -1.274 1.595 5.482
H 0.330 -1.702 1.662
H 1.137 1.423 -2.005
C -0.411 1.246 -0.553

Structure: C=C[C@@H](C[C@H](C=C)[Si](C)(C)C)Oc1ccccc1

42
C16H24OSi
C 1.578 2.137 0.057
H -0.529 -1.905 -3.533
H -3.964 2.303 3.326
H -1.571 -0.481 -3.537
C -0.586 -0.855 -3.821
H 0.770 -0.613 1.452
H 2.514 -1.627 -2.979
H -0.247 2.356 -3.516
H -0.514 -0.807 -4.909
C -2.685 1.015 2.203
H -2.670 2.052 5.431
H 0.650 2.693 0.076
C -3.084 1.675 3.353
H -0.522 -1.699 -1.073
C 0.294 -1.183 -0.561
H 2.594 0.395 -0.480
H 0.553 -4.134 2.608
C -1.236 0.722 4.546
H 0.917 1.919 -4.767
H -0.407 0.795 -0.999
C -0.207 -2.516 1.490
H 2.578 -0.719 -4.486
C -0.824 0.047 3.398
C 0.729 1.900 -3.692
C -1.550 0.201 2.220
H -0.667 0.598 5.457
H 3.253 -0.024 -3.015
H -1.116 -3.029 1.195
Si 0.776 0.155 -3.033
C 0.507 0.213 -1.160
C -0.032 -1.139 0.927
H 0.039 -0.597 3.440
H 2.447 2.599 0.502
C 0.693 -3.121 2.262
H -3.233 1.116 1.277
H 1.192 -1.795 -0.685
C 2.433 -0.627 -3.408
C 1.643 0.923 -0.495
H 1.481 2.523 -3.207
C -2.359 1.535 4.535
O -1.241 -0.388 1.031
H 1.600 -2.613 2.566

Structure: C=C[C@H](C[C@H](C=C)Oc1ccccc1)[Si](C)(C)C

39
C12H25PSi
H -1.985 0.277 -1.741
H -3.271 -1.132 2.498
H 0.692 -0.942 3.901
H -1.087 2.556 -2.881
C -0.845 -0.587 1.281
H 0.165 -3.883 2.900
H 0.593 0.976 0.896
H -3.051 0.040 3.911
H 1.822 -0.177 2.762
C -1.120 -0.382 -1.766
H 0.705 0.391 -4.212
H 0.268 3.681 -2.851
C 1.354 -1.118 3.053
C 2.428 2.072 -1.010
H 2.235 -0.066 -3.467
H 0.804 -0.733 -0.961
H 2.121 2.585 -0.098
C -1.204 -1.520 -2.460
H -1.178 -3.623 1.789
C -0.510 -3.130 2.494
H 2.147 -1.799 3.360
H -2.102 -1.785 -2.999
H 3.019 2.775 -1.601
C -0.225 2.880 -2.298
H -0.891 0.710 3.054
H -0.591 3.302 -1.361
C 0.087 0.093 -1.022
H -1.602 -1.132 0.709
P 0.482 -1.863 1.614
C -0.280 0.540 0.400
C -2.659 -0.396 3.004
C 1.543 0.763 -3.623
H -0.371 -2.210 -2.504
C -1.469 -0.037 2.518
Si 0.959 1.463 -1.995
H -1.029 1.337 0.343
H 3.083 1.246 -0.728
H -1.098 -2.699 3.305
H 2.060 1.523 -4.211

Structure: C=C[C@H](C[C@H](C=C)P(C)C)[Si](C)(C)C

41
C16H23FSi
H 0.386 -0.911 0.351
H 0.127 2.544 1.852
H -0.778 -3.943 -1.000
C 1.056 1.989 1.823
C 0.697 1.664 -0.657
H -2.068 -1.225 2.062
C -2.867 -1.582 -1.852
F 3.667 0.911 4.067
C -0.829 3.668 -0.947
C -1.297 -3.562 -0.121
Si -1.783 -1.774 -0.341
H 2.132 -2.275 -2.625
C 1.774 1.798 2.997
H 2.077 -2.283 -0.775
C -0.547 0.769 -0.631
H -3.760 -2.204 -1.770
H -3.571 -1.827 1.367
H 4.395 0.049 1.744
C 0.556 -1.186 -1.741
H -3.196 -0.549 -1.978
C 2.966 1.098 2.935
C 3.460 0.590 1.749
H -1.732 3.080 -0.863
H -3.069 -0.167 1.067
C -0.217 -0.727 -0.547
H 1.253 3.766 -0.956
H 0.164 -0.877 -2.708
H -0.947 4.731 -1.096
H -2.179 -4.182 0.049
C 1.517 1.487 0.605
C 0.384 3.121 -0.872
H -0.634 -3.685 0.737
C 2.724 0.790 0.585
C -2.706 -1.189 1.178
H -1.173 1.061 0.217
H -2.339 -1.879 -2.759
H -1.132 0.958 -1.536
C 1.648 -1.954 -1.714
H 1.428 2.182 3.945
H 3.087 0.387 -0.351
H 1.325 1.338 -1.492

Structure: C=C[C@H](C[C@H](C=C)[Si](C)(C)C)c1ccc(F)cc1

41
C16H24Si
C 1.781 3.387 0.790
C -3.361 -0.359 -1.633
H 2.279 4.109 0.158
H -3.437 0.713 -1.443
H 2.629 1.697 -0.225
C -0.729 -0.572 -0.096
H 0.972 -1.873 -0.358
C 2.989 -0.751 1.092
H 1.209 -0.262 -1.015
H -3.867 -0.880 -0.819
H -0.452 -3.065 -2.209
H -2.694 -1.660 2.586
H 3.187 -1.573 -0.850
H 0.805 4.876 1.994
H -2.020 -3.313 -1.439
C 1.976 2.028 0.573
C 3.662 -1.307 0.085
C 0.520 1.522 2.412
C 0.326 2.883 2.635
C 1.345 1.080 1.380
H -1.932 -2.908 -3.151
C 0.954 3.819 1.823
H 3.527 -0.501 2.001
H 1.069 -0.935 1.946
Si -1.577 -0.892 -1.759
C -1.364 -1.409 0.968
H 4.718 -1.514 0.176
C 0.785 -0.811 -0.171
C 1.526 -0.400 1.107
H -1.085 -2.460 0.972
H -0.658 1.160 -2.809
C -2.250 -0.982 1.871
C -0.717 0.106 -3.087
H 0.297 -0.250 -3.271
H -3.899 -0.572 -2.558
H -1.266 0.040 -4.028
H 0.021 0.794 3.039
H -0.913 0.485 0.133
C -1.484 -2.713 -2.175
H -2.554 0.056 1.910
H -0.317 3.209 3.441

Structure: C=C[C@H](C[C@H](C=C)[Si](C)(C)C)c1ccccc1

38
C14H22OSi
C -0.133 0.523 0.072
C 2.109 -2.134 -1.035
C 0.981 2.603 0.872
C 2.311 -0.281 2.466
H -2.132 0.172 -2.480
C 1.156 -1.211 -1.186
C 0.019 -0.970 -0.245
H -1.181 -1.063 -3.309
H 1.181 -0.580 -2.072
H -0.774 4.983 2.052
H -1.008 0.694 0.703
H -3.889 -1.883 -0.081
C -2.974 -1.398 0.265
H -0.539 -3.754 -1.869
H -1.108 -4.027 -0.224
H 2.601 3.536 -0.229
H -3.188 -0.335 0.383
H -0.299 1.081 -0.854
H 0.219 -1.512 0.687
C -1.350 -3.543 -1.172
C -0.003 4.448 1.528
Si -1.580 -1.705 -0.943
H 0.516 0.724 2.869
C 1.288 0.505 2.138
C 1.067 4.837 0.798
C 1.100 1.121 0.780
H 1.363 5.849 0.590
H 1.986 0.910 0.176
O -0.076 3.089 1.586
H 2.885 -2.266 -1.775
H -2.737 -1.804 1.250
H 2.397 -0.710 3.455
H -2.260 -4.004 -1.559
C 1.712 3.629 0.369
H 2.129 -2.782 -0.168
H -2.895 -1.326 -3.004
C -1.980 -0.903 -2.585
H 3.088 -0.515 1.749

Structure: C=C[C@@H](C[C@H](C=C)[Si](C)(C)C)c1ccco1